# Conformers (computed, gas phase, atoms numbered as in the SMILES, hydrogens last, ±0.1 kcal/mol)

## C[S@@](=O)[C@@H]1CC[C@@H](CC(=O)O)C1

{"conformer": "1", "shape": "C1-S2-C4-C5 -62°; C6-C7-C8-C9 -67°; C7-C8-C9-O10 -3°; C8-C9-O11-H24 179°", "delta_e_kcal_per_mol": 0.00}
{"conformer": "2", "shape": "C1-S2-C4-C5 -66°; C6-C7-C8-C9 -178°; C7-C8-C9-O10 0°; C8-C9-O11-H24 -180°", "delta_e_kcal_per_mol": 0.24}
{"conformer": "3", "shape": "C1-S2-C4-C5 -63°; C6-C7-C8-C9 60°; C7-C8-C9-O10 3°; C8-C9-O11-H24 -180°", "delta_e_kcal_per_mol": 0.32}
{"conformer": "4", "shape": "C1-S2-C4-C5 -63°; C6-C7-C8-C9 64°; C7-C8-C9-O10 4°; C8-C9-O11-H24 -179°", "delta_e_kcal_per_mol": 0.66}
{"conformer": "5", "shape": "C1-S2-C4-C5 -69°; C6-C7-C8-C9 173°; C7-C8-C9-O10 -101°; C8-C9-O11-H24 -177°", "delta_e_kcal_per_mol": 0.69}

## C[S@@](=O)[C@H]1CC[C@@H](CC(=O)O)C1

{"conformer": "1", "shape": "C1-S2-C4-C5 177°; C6-C7-C8-C9 -68°; C7-C8-C9-O10 -14°; C8-C9-O11-H24 178°", "delta_e_kcal_per_mol": 0.00}
{"conformer": "2", "shape": "C1-S2-C4-C5 -180°; C6-C7-C8-C9 179°; C7-C8-C9-O10 -98°; C8-C9-O11-H24 -178°", "delta_e_kcal_per_mol": 0.66}
{"conformer": "3", "shape": "C1-S2-C4-C5 -180°; C6-C7-C8-C9 177°; C7-C8-C9-O10 -111°; C8-C9-O11-H24 -179°", "delta_e_kcal_per_mol": 0.67}
{"conformer": "4", "shape": "C1-S2-C4-C5 179°; C6-C7-C8-C9 -62°; C7-C8-C9-O10 114°; C8-C9-O11-H24 179°", "delta_e_kcal_per_mol": 0.93}
{"conformer": "5", "shape": "C1-S2-C4-C5 72°; C6-C7-C8-C9 -69°; C7-C8-C9-O10 -8°; C8-C9-O11-H24 179°", "delta_e_kcal_per_mol": 1.01}